# Calculated proton affinities (isolated molecules, 298.15 K, machine-learned potential, ±0.5 kcal/mol)

## CC(N)C1CCCCC1

ion formed: atom | proton affinity (kcal/mol)
CC([NH3+])C1CCCCC1: N | 225.2

## CS(=O)(=O)N1CCOC(O)C1

CS(=O)(=O)N1CC[OH+]C(O)C1: O | 199.5

## C#CC(C)COC

C#CC(C)C[OH+]C: O | 198.3

## C=CN1CCN(C#N)CC1

C=C[NH+]1CCN(C#N)CC1: N | 211.5
C=CN1CCN(C#[NH+])CC1: N | 206.1
C=CN1CC[NH+](C#N)CC1: N | 191.8

## ON=C(Cc1ccc(Cl)cc1)c1ccncc1

ON=C(Cc1ccc(Cl)cc1)c1cc[nH+]cc1: N | 227.3
O[NH+]=C(Cc1ccc(Cl)cc1)c1ccncc1: N | 207.9
[OH2+]N=C(Cc1ccc(Cl)cc1)c1ccncc1: O | 184.7

## CC(=O)NC(C=O)CCc1ccccc1

CC(=[OH+])NC(C=O)CCc1ccccc1: O | 218.0